Molecules relaxed and distorted, calculated positions (Å). Atoms in the order of the SMILES, hydrogens last

O/N=C(/COC(F)(F)F)B(O)O

1.460 eV higher:
Positions:
O1 -0.338 3.039 0.204
N2 -0.803 1.790 0.639
C3 -0.336 0.823 -0.060
C4 -0.831 -0.518 0.394
O5 0.313 -1.202 0.942
C6 0.116 -2.499 1.206
F7 -0.184 -3.210 0.114
F8 1.223 -2.990 1.730
F9 -1.186 -2.756 2.334
B10 0.661 0.906 -1.293
O11 1.330 2.023 -1.652
O12 0.802 -0.244 -1.997
H13 -0.755 3.646 0.821
H14 -1.213 -1.088 -0.452
H15 -1.593 -0.405 1.162
H16 1.083 2.770 -1.098
H17 1.411 -0.144 -2.733

Relaxed:
Positions:
O1 -0.338 3.039 0.204
N2 -0.803 1.790 0.639
C3 -0.336 0.823 -0.060
C4 -0.831 -0.518 0.394
O5 0.313 -1.202 0.942
C6 0.116 -2.499 1.206
F7 -0.184 -3.210 0.114
F8 1.223 -2.990 1.730
F9 -0.886 -2.696 2.073
B10 0.661 0.906 -1.293
O11 1.330 2.023 -1.652
O12 0.802 -0.244 -1.997
H13 -0.755 3.646 0.821
H14 -1.213 -1.088 -0.452
H15 -1.593 -0.405 1.162
H16 1.083 2.770 -1.098
H17 1.411 -0.144 -2.733

C#CC/C=C\C=N\CN

Relaxed:
Positions:
C1 -0.708 -3.778 -2.072
C2 -1.123 -2.788 -1.525
C3 -1.618 -1.598 -0.830
C4 -1.130 -1.550 0.591
C5 -0.438 -0.561 1.170
C6 -0.003 0.671 0.526
N7 0.640 1.554 1.185
C8 1.047 2.749 0.456
N9 2.471 2.988 0.512
H10 -0.345 -4.649 -2.560
H11 -2.710 -1.628 -0.831
H12 -1.328 -0.709 -1.386
H13 -1.376 -2.420 1.188
H14 -0.156 -0.649 2.211
H15 -0.235 0.823 -0.534
H16 0.745 2.697 -0.596
H17 0.540 3.598 0.914
H18 2.965 2.206 0.103
H19 2.766 3.045 1.477

1.061 eV higher:
Positions:
C1 -0.665 -3.882 -2.131
C2 -1.123 -2.788 -1.525
C3 -1.618 -1.598 -0.830
C4 -1.130 -1.550 0.591
C5 -0.438 -0.561 1.170
C6 -0.003 0.671 0.526
N7 0.640 1.554 1.185
C8 1.047 2.749 0.456
N9 2.471 2.988 0.512
H10 -0.345 -4.649 -2.560
H11 -2.710 -1.628 -0.831
H12 -1.328 -0.709 -1.386
H13 -1.376 -2.420 1.188
H14 -0.156 -0.649 2.211
H15 -0.235 0.823 -0.534
H16 0.745 2.697 -0.596
H17 0.540 3.598 0.914
H18 2.965 2.206 0.103
H19 2.766 3.045 1.477

C#CCCO[SiH2]N(C)C

Relaxed:
Positions:
C1 -1.816 3.626 -0.555
C2 -1.720 2.438 -0.373
C3 -1.576 1.011 -0.104
C4 -1.106 0.758 1.325
O5 -0.978 -0.631 1.559
Si6 0.473 -1.383 1.373
N7 1.166 -1.309 -0.179
C8 0.634 -2.074 -1.289
C9 2.085 -0.269 -0.593
H10 -1.907 4.669 -0.729
H11 -2.527 0.500 -0.257
H12 -0.856 0.573 -0.798
H13 -1.834 1.157 2.031
H14 -0.158 1.278 1.498
H15 1.453 -0.733 2.265
H16 0.171 -2.780 1.705
H17 1.445 -2.538 -1.856
H18 -0.021 -2.865 -0.926
H19 0.060 -1.448 -1.981
H20 2.924 -0.698 -1.147
H21 1.602 0.470 -1.244
H22 2.484 0.251 0.276

0.699 eV higher:
Positions:
C1 -1.833 3.606 -0.531
C2 -1.717 2.464 -0.404
C3 -1.580 0.994 -0.124
C4 -1.050 0.784 1.342
O5 -0.967 -0.624 1.580
Si6 0.501 -1.360 1.399
N7 1.139 -1.351 -0.158
C8 0.618 -2.065 -1.269
C9 2.067 -0.266 -0.604
H10 -1.890 4.651 -0.736
H11 -2.497 0.499 -0.252
H12 -0.865 0.578 -0.792
H13 -1.837 1.158 2.005
H14 -0.189 1.286 1.495
H15 1.451 -0.752 2.228
H16 0.152 -2.786 1.714
H17 1.419 -2.584 -1.867
H18 -0.002 -2.844 -0.919
H19 0.106 -1.459 -1.981
H20 2.930 -0.709 -1.135
H21 1.586 0.526 -1.272
H22 2.470 0.256 0.306

O=P(O)(O)c1ccccc1

0.557 eV higher:
Positions:
O1 1.980 -2.076 0.757
P2 0.664 -1.539 1.090
O3 0.447 -0.984 2.557
O4 -0.504 -2.624 1.000
C5 0.152 -0.149 0.105
C6 1.045 0.359 -0.838
C7 0.675 1.438 -1.632
C8 -0.583 2.009 -1.486
C9 -1.478 1.503 -0.545
C10 -1.114 0.424 0.249
H11 0.737 -1.606 3.232
H12 -0.273 -3.313 0.371
H13 2.214 -0.191 -0.957
H14 1.367 1.833 -2.362
H15 -0.870 2.849 -2.103
H16 -2.457 1.947 -0.436
H17 -1.806 0.028 0.979

Relaxed:
Positions:
O1 1.980 -2.076 0.757
P2 0.664 -1.539 1.090
O3 0.447 -0.984 2.557
O4 -0.504 -2.624 1.000
C5 0.152 -0.149 0.105
C6 1.045 0.359 -0.838
C7 0.675 1.438 -1.632
C8 -0.583 2.009 -1.486
C9 -1.478 1.503 -0.545
C10 -1.114 0.424 0.249
H11 0.737 -1.606 3.232
H12 -0.273 -3.313 0.371
H13 2.019 -0.100 -0.938
H14 1.367 1.833 -2.362
H15 -0.870 2.849 -2.103
H16 -2.457 1.947 -0.436
H17 -1.806 0.028 0.979